## Computed conformers (gas phase, atoms numbered as in the SMILES, hydrogens last, from a machine-learned potential, ±0.4 kJ/mol)

### N#Cc1ccc(/C=N\C(=O)CCN)cc1

conformer: shape | ΔE (kJ/mol)
- 1: C5-C6-C7-N8 12°; C7-N8-C9-O10 84°; N8-C9-C11-C12 174°; C9-C11-C12-N13 -59°; C11-C12-N13-H23 -161° | 0.0
- 2: C5-C6-C7-N8 154°; C7-N8-C9-O10 -56°; N8-C9-C11-C12 -52°; C9-C11-C12-N13 -67°; C11-C12-N13-H23 -68° | 11.4
- 3: C5-C6-C7-N8 153°; C7-N8-C9-O10 98°; N8-C9-C11-C12 -73°; C9-C11-C12-N13 72°; C11-C12-N13-H23 -66° | 12.9

### N#Cc1ccc(/C=N/C(=O)CN)cc1

- 1: C5-C6-C7-N8 0°; C7-N8-C9-O10 -43°; N8-C9-C11-N12 -176°; C9-C11-N12-H20 -53° | 0.0
- 2: C5-C6-C7-N8 179°; C7-N8-C9-O10 -43°; N8-C9-C11-N12 -166°; C9-C11-N12-H20 -156° | 3.0
- 3: C5-C6-C7-N8 179°; C7-N8-C9-O10 -50°; N8-C9-C11-N12 -38°; C9-C11-N12-H20 66° | 8.1